**Enthalpies of isomers, calculated (gas phase, 298.15 K)**

**C13H16N4OS2 (±0.013 eV)**

{"isomer": "C#CC[C@H](c1nnns1)[C@H]1CC[C@H]2NCS[C@]21C(C)=O", "enthalpy_above_the_lowest_of_these_ev": 0.000}
{"isomer": "C#CC[C@H](c1nnns1)[C@H]1CC[C@@H]2NCS[C@@]21C(C)=O", "enthalpy_above_the_lowest_of_these_ev": 0.053}
{"isomer": "C#CC[C@H](c1nnns1)[C@H]1CC[C@@H]2NCS[C@]21C(C)=O", "enthalpy_above_the_lowest_of_these_ev": 0.351}
{"isomer": "C#CC[C@H](c1nnns1)[C@H]1CC[C@H]2NCS[C@@]21C(C)=O", "enthalpy_above_the_lowest_of_these_ev": 0.532}

**C20H33N3O (±0.015 eV)**

{"isomer": "CN/C(=N/[C@H]1CCCC[C@@H]1NCC1CCCCCC1)c1ccco1", "enthalpy_above_the_lowest_of_these_ev": 0.000}
{"isomer": "CN/C(=N/[C@H]1CCCC[C@H]1NCC1CCCCCC1)c1ccco1", "enthalpy_above_the_lowest_of_these_ev": 0.074}
{"isomer": "CN/C(=N\\[C@H]1CCCC[C@@H]1NCC1CCCCCC1)c1ccco1", "enthalpy_above_the_lowest_of_these_ev": 0.256}
{"isomer": "CN/C(=N\\[C@H]1CCCC[C@H]1NCC1CCCCCC1)c1ccco1", "enthalpy_above_the_lowest_of_these_ev": 0.309}

**C6H10OS (±0.008 eV)**

{"isomer": "CCC(=O)/C=C/CS", "enthalpy_above_the_lowest_of_these_ev": 0.000}
{"isomer": "CCC(=O)/C=C\\CS", "enthalpy_above_the_lowest_of_these_ev": 0.041}

**C6H10O3S (±0.009 eV)**

{"isomer": "CC(=O)/C=C/CS(C)(=O)=O", "enthalpy_above_the_lowest_of_these_ev": 0.000}
{"isomer": "CC(=O)/C=C\\CS(C)(=O)=O", "enthalpy_above_the_lowest_of_these_ev": 0.003}

**C7H14N2 (±0.018 eV)**

{"isomer": "C[C@H]1CN[C@@H]2NCC[C@@H]21", "enthalpy_above_the_lowest_of_these_ev": 0.000}
{"isomer": "C1CN[C@H]2NCC[C@H]2C1", "enthalpy_above_the_lowest_of_these_ev": 0.035}
{"isomer": "C1CN[C@H]2CCN[C@H]2C1", "enthalpy_above_the_lowest_of_these_ev": 0.061}
{"isomer": "C1C[C@H]2CCN[C@H]2CN1", "enthalpy_above_the_lowest_of_these_ev": 0.136}
{"isomer": "C1C[C@H]2NCC[C@H]2CN1", "enthalpy_above_the_lowest_of_these_ev": 0.166}
{"isomer": "C1CN[C@H]2CNC[C@H]2C1", "enthalpy_above_the_lowest_of_these_ev": 0.183}
{"isomer": "C=C(N)[C@H]1CCCCN1", "enthalpy_above_the_lowest_of_these_ev": 0.185}
{"isomer": "C1CC[C@H]2NNC[C@H]2C1", "enthalpy_above_the_lowest_of_these_ev": 0.804}
{"isomer": "C1CN[C@H]2CC[C@H]2CN1", "enthalpy_above_the_lowest_of_these_ev": 1.064}
{"isomer": "C1C[C@H]2CN[C@H]2CCN1", "enthalpy_above_the_lowest_of_these_ev": 1.067}
{"isomer": "NN[C@H]1CC[C@@H]2CC[C@@H]21", "enthalpy_above_the_lowest_of_these_ev": 1.474}
{"isomer": "C[C@H]1[C@@H]2CC[C@H](NN)[C@H]12", "enthalpy_above_the_lowest_of_these_ev": 1.512}

**C13H15FO (±0.011 eV)**

{"isomer": "COC/C=C/[C@H]1C[C@H]1c1ccc(F)cc1", "enthalpy_above_the_lowest_of_these_ev": 0.000}
{"isomer": "COC/C=C/[C@H]1C[C@@H]1c1ccc(F)cc1", "enthalpy_above_the_lowest_of_these_ev": 0.015}
{"isomer": "COC/C=C\\[C@H]1C[C@H]1c1ccc(F)cc1", "enthalpy_above_the_lowest_of_these_ev": 0.078}
{"isomer": "COC/C=C\\[C@H]1C[C@@H]1c1ccc(F)cc1", "enthalpy_above_the_lowest_of_these_ev": 0.085}

**C5H5FN2O (±0.018 eV)**

{"isomer": "Oc1ccnc(CF)n1", "enthalpy_above_the_lowest_of_these_ev": 0.000}
{"isomer": "N#CN1C[C@H](F)CC1=O", "enthalpy_above_the_lowest_of_these_ev": 0.405}
{"isomer": "N#CCCC(=O)/N=C/F", "enthalpy_above_the_lowest_of_these_ev": 0.622}
{"isomer": "N#C[C@H]1NC(=O)[C@@H]1CF", "enthalpy_above_the_lowest_of_these_ev": 0.896}
{"isomer": "N#CC[C@](O)(C#N)CF", "enthalpy_above_the_lowest_of_these_ev": 0.982}
{"isomer": "N#C[C@H]1CC(=O)N(F)C1", "enthalpy_above_the_lowest_of_these_ev": 2.247}

**C10H12O3S (±0.01 eV)**

{"isomer": "CC(=O)O[C@H](c1ccccc1)[S@](C)=O", "enthalpy_above_the_lowest_of_these_ev": 0.000}
{"isomer": "CC(=O)O[C@H](c1ccccc1)[S@@](C)=O", "enthalpy_above_the_lowest_of_these_ev": 0.016}